**Vibrations of C(#CC1C[C@H]2CCC[C@@H]2C1)c1ccccn1, C15H17N, calculated (gas phase, harmonic)**

Vibrational wavenumbers, cm⁻¹: 2, 16, 46, 69, 98, 126, 184, 210, 283, 299, 333, 368, 408, 475, 502, 521, 546, 560, 582, 614, 635, 659, 727, 751, 766, 792, 832, 848, 882, 904, 905, 944, 966, 967, 983, 998, 1003, 1011, 1017, 1034, 1067, 1073, 1109, 1113, 1136, 1142, 1148, 1164, 1168, 1213, 1244, 1256, 1262, 1272, 1282, 1292, 1294, 1307, 1314, 1318, 1322, 1328, 1362, 1370, 1398, 1409, 1461, 1492, 1498, 1502, 1503, 1504, 1520, 1609, 1633, 2294, 2978, 2995, 3040, 3043, 3044, 3055, 3063, 3065, 3092, 3102, 3113, 3117, 3119, 3174, 3192, 3209, 3216
Zero-point energy: 7.740 eV
Entropy at 298.15 K (vibrations below 60 cm^-1 counted as 60): 493.8 J/(mol K)
Rotational constants (GHz): 1.557, 0.189, 0.183